## Computed conformers of CC(=O)NNc1csnn1 (gas phase, atoms numbered as in the SMILES, hydrogens last, ±0.1 kcal/mol)

conformer,shape,relative energy (kcal/mol)
1,C1-C2-N4-N5 171°; C2-N4-N5-C6 91°; N4-N5-C6-C7 22°,0.00
2,C1-C2-N4-N5 -167°; C2-N4-N5-C6 63°; N4-N5-C6-C7 -147°,0.46
3,C1-C2-N4-N5 18°; C2-N4-N5-C6 95°; N4-N5-C6-C7 -23°,0.61
4,C1-C2-N4-N5 174°; C2-N4-N5-C6 93°; N4-N5-C6-C7 -128°,0.77
5,C1-C2-N4-N5 17°; C2-N4-N5-C6 92°; N4-N5-C6-C7 149°,3.17